A relaxed molecule, calculated positions (Å). Atoms in the order of the SMILES, hydrogens last

## C=C(CO/C=C\OC)c1ccc(Cl)cc1

Double bonds: C1=C2, C5=C6
Aromatic bonds: C9:C10, C9:C15, C10:C11, C11:C12, C12:C14, C14:C15

C5=C6 Z: O4 and O7 on the same side

atom  x (Å)   y (Å)   z (Å)
C1    -0.938  -2.383  1.500
C2    -0.787  -1.082  1.231
C3    -0.249  -0.143  2.276
O4    0.849   0.623   1.797
C5    1.966   -0.138  1.565
C6    2.917   0.125   0.663
O7    3.014   1.104   -0.266
C8    1.813   1.762   -0.654
C9    -1.116  -0.502  -0.089
C10   -1.671  0.774   -0.200
C11   -1.972  1.321   -1.440
C12   -1.702  0.588   -2.588
Cl13  -2.061  1.267   -4.138
C14   -1.135  -0.678  -2.509
C15   -0.844  -1.212  -1.261
H16   -1.367  -3.064  0.778
H17   -0.650  -2.789  2.460
H18   -0.998  0.590   2.575
H19   0.045   -0.710  3.164
H20   2.105   -0.994  2.215
H21   3.792   -0.508  0.669
H22   2.091   2.420   -1.472
H23   1.076   1.037   -0.998
H24   1.393   2.338   0.166
H25   -1.874  1.356   0.688
H26   -2.409  2.306   -1.521
H27   -0.914  -1.225  -3.413
H28   -0.371  -2.181  -1.196